Isomers of C4H4F3NO3, computed (isolated molecules, 298.15 K, ±0.2 kcal/mol)

isomer,enthalpy above the lowest of these (kcal/mol)
CC(=O)O/N=C/OC(F)(F)F,1.5
CC(=O)O/N=C\OC(F)(F)F,0.0